Bond dissociation enthalpies (calculated, isolated molecules, 298.15 K, ±2 kJ/mol)

COP(=O)(O)OCSC

bond: radicals formed | bond dissociation enthalpy (kJ/mol)
C-O: methyl radical ([CH3]) + CSCOP([O])(=O)O | 337.0
O-P: methoxy radical (C[O]) + CSCO[P](=O)O | 473.2
O-P: CO[P](=O)OCSC + hydroxyl radical ([OH]) | 518.8
O-P: CO[P](=O)O + CSC[O] | 465.2
C-O: COP([O])(=O)O + [CH2]SC | 357.4
C-S: [CH2]OP(=O)(O)OC + C[S] | 310.5
C-S: COP(=O)(O)OC[S] + methyl radical ([CH3]) | 314.2
C-H: [CH2]OP(=O)(O)OCSC + hydrogen atom ([H]) | 423.1
O-H: COP([O])(=O)OCSC + hydrogen atom ([H]) | 486.1
C-H: COP(=O)(O)O[CH]SC + hydrogen atom ([H]) | 403.8
C-H: [CH2]SCOP(=O)(O)OC + hydrogen atom ([H]) | 397.7

COP(=O)(O)OC[N+](=O)[O-]

C-O: methyl radical ([CH3]) + [O]P(=O)(O)OC[N+](=O)[O-] | 396.9
O-P: methoxy radical (C[O]) + O=[N+]([O-])CO[P](=O)O | 482.3
O-P: CO[P](=O)OC[N+](=O)[O-] + hydroxyl radical ([OH]) | 528.3
O-P: CO[P](=O)O + [O]C[N+](=O)[O-] | 477.5
C-O: COP([O])(=O)O + [CH2][N+](=O)[O-] | 389.2
C-H: [CH2]OP(=O)(O)OC[N+](=O)[O-] + hydrogen atom ([H]) | 419.5
O-H: COP([O])(=O)OC[N+](=O)[O-] + hydrogen atom ([H]) | 498.0
C-H: COP(=O)(O)O[CH][N+](=O)[O-] + hydrogen atom ([H]) | 404.9
C-N: [CH2]OP(=O)(O)OC + O=[N+][O-] | 259.4

COP(=O)(O)OC[Si](C)(C)C

C-O: methyl radical ([CH3]) + C[Si](C)(C)COP([O])(=O)O | 377.9
O-P: methoxy radical (C[O]) + C[Si](C)(C)CO[P](=O)O | 469.8
O-P: CO[P](=O)OC[Si](C)(C)C + hydroxyl radical ([OH]) | 515.9
O-P: CO[P](=O)O + C[Si](C)(C)C[O] | 434.5
C-O: COP([O])(=O)O + [CH2][Si](C)(C)C | 364.4
C-Si: [CH2]OP(=O)(O)OC + C[Si](C)C | 369.1
C-Si: COP(=O)(O)OC[Si](C)C + methyl radical ([CH3]) | 390.0
C-H: [CH2]OP(=O)(O)OC[Si](C)(C)C + hydrogen atom ([H]) | 417.0
O-H: COP([O])(=O)OC[Si](C)(C)C + hydrogen atom ([H]) | 475.0
C-H: COP(=O)(O)O[CH][Si](C)(C)C + hydrogen atom ([H]) | 394.8
C-H: [CH2][Si](C)(C)COP(=O)(O)OC + hydrogen atom ([H]) | 423.3

COP(=O)(O)OCc1ccc(C(F)(F)F)cc1

C-O: methyl radical ([CH3]) + [O]P(=O)(O)OCc1ccc(C(F)(F)F)cc1 | 386.8
O-P: methoxy radical (C[O]) + O=[P](O)OCc1ccc(C(F)(F)F)cc1 | 472.9
O-P: CO[P](=O)OCc1ccc(C(F)(F)F)cc1 + hydroxyl radical ([OH]) | 517.8
O-P: CO[P](=O)O + [O]Cc1ccc(C(F)(F)F)cc1 | 473.0
C-O: COP([O])(=O)O + [CH2]c1ccc(C(F)(F)F)cc1 | 333.7
C-C: [CH2]OP(=O)(O)OC + FC(F)(F)c1cc[c]cc1 | 432.6
C-C: COP(=O)(O)OCc1cc[c]cc1 + F[C](F)F | 461.6
C-F: COP(=O)(O)OCc1ccc([C](F)F)cc1 + fluorine atom ([F]) | 498.7
C-H: [CH2]OP(=O)(O)OCc1ccc(C(F)(F)F)cc1 + hydrogen atom ([H]) | 423.4
O-H: COP([O])(=O)OCc1ccc(C(F)(F)F)cc1 + hydrogen atom ([H]) | 481.6
C-H: COP(=O)(O)O[CH]c1ccc(C(F)(F)F)cc1 + hydrogen atom ([H]) | 364.5
C-H: COP(=O)(O)OCc1[c]cc(C(F)(F)F)cc1 + hydrogen atom ([H]) | 475.9
C-H: COP(=O)(O)OCc1c[c]c(C(F)(F)F)cc1 + hydrogen atom ([H]) | 478.2

COP(=O)(O)OCc1ccc(F)cc1

C-O: methyl radical ([CH3]) + [O]P(=O)(O)OCc1ccc(F)cc1 | 383.3
O-P: methoxy radical (C[O]) + O=[P](O)OCc1ccc(F)cc1 | 474.2
O-P: CO[P](=O)OCc1ccc(F)cc1 + hydroxyl radical ([OH]) | 516.4
O-P: CO[P](=O)O + [O]Cc1ccc(F)cc1 | 474.2
C-O: COP([O])(=O)O + [CH2]c1ccc(F)cc1 | 335.7
C-C: [CH2]OP(=O)(O)OC + Fc1cc[c]cc1 | 434.8
C-F: COP(=O)(O)OCc1cc[c]cc1 + fluorine atom ([F]) | 528.8
C-H: [CH2]OP(=O)(O)OCc1ccc(F)cc1 + hydrogen atom ([H]) | 419.7
O-H: COP([O])(=O)OCc1ccc(F)cc1 + hydrogen atom ([H]) | 478.0
C-H: COP(=O)(O)O[CH]c1ccc(F)cc1 + hydrogen atom ([H]) | 367.5
C-H: COP(=O)(O)OCc1[c]cc(F)cc1 + hydrogen atom ([H]) | 472.4
C-H: COP(=O)(O)OCc1c[c]c(F)cc1 + hydrogen atom ([H]) | 482.9

COP(=O)(O)OCc1ccco1

C-O: methyl radical ([CH3]) + [O]P(=O)(O)OCc1ccco1 | 386.3
O-P: methoxy radical (C[O]) + O=[P](O)OCc1ccco1 | 472.1
O-P: CO[P](=O)OCc1ccco1 + hydroxyl radical ([OH]) | 519.2
O-P: CO[P](=O)O + [O]Cc1ccco1 | 476.6
C-O: COP([O])(=O)O + [CH2]c1ccco1 | 319.0
C-C: [CH2]OP(=O)(O)OC + [c]1ccco1 | 467.3
C-H: [CH2]OP(=O)(O)OCc1ccco1 + hydrogen atom ([H]) | 420.6
O-H: COP([O])(=O)OCc1ccco1 + hydrogen atom ([H]) | 481.3
C-H: COP(=O)(O)O[CH]c1ccco1 + hydrogen atom ([H]) | 363.5
C-H: COP(=O)(O)OCc1[c]cco1 + hydrogen atom ([H]) | 506.6
C-H: COP(=O)(O)OCc1c[c]co1 + hydrogen atom ([H]) | 502.2
C-H: COP(=O)(O)OCc1cc[c]o1 + hydrogen atom ([H]) | 501.2

C#CCCOP(=O)(O)OP(=O)(O)O

C-C: [C]#C + [CH2]COP(=O)(O)OP(=O)(O)O | 526.8
C-C: C#C[CH2] + [CH2]OP(=O)(O)OP(=O)(O)O | 342.0
C-O: C#CC[CH2] + [O]P(=O)(O)OP(=O)(O)O | 407.7
O-P: C#CCC[O] + O=[P](O)OP(=O)(O)O | 484.3
O-P: C#CCCO[P](=O)OP(=O)(O)O + hydroxyl radical ([OH]) | 531.0
O-P: C#CCCO[P](=O)O + [O]P(=O)(O)O | 512.1
O-P: C#CCCOP([O])(=O)O + O=[P](O)O | 510.9
O-P: C#CCCOP(=O)(O)O[P](=O)O + hydroxyl radical ([OH]) | 526.9
C-H: [C]#CCCOP(=O)(O)OP(=O)(O)O + hydrogen atom ([H]) | 559.3
C-H: C#C[CH]COP(=O)(O)OP(=O)(O)O + hydrogen atom ([H]) | 377.7
C-H: C#CC[CH]OP(=O)(O)OP(=O)(O)O + hydrogen atom ([H]) | 421.1
O-H: C#CCCOP([O])(=O)OP(=O)(O)O + hydrogen atom ([H]) | 504.5
O-H: C#CCCOP(=O)(O)OP([O])(=O)O + hydrogen atom ([H]) | 490.9

C=C(C)COP(=O)(O)OP(=O)(O)O

C-C: C=[C]COP(=O)(O)OP(=O)(O)O + methyl radical ([CH3]) | 423.8
C-C: C=[C]C + [CH2]OP(=O)(O)OP(=O)(O)O | 430.5
C-O: [CH2]C(=C)C + [O]P(=O)(O)OP(=O)(O)O | 355.1
O-P: C=C(C)C[O] + O=[P](O)OP(=O)(O)O | 492.6
O-P: C=C(C)CO[P](=O)OP(=O)(O)O + hydroxyl radical ([OH]) | 533.0
O-P: C=C(C)CO[P](=O)O + [O]P(=O)(O)O | 521.0
O-P: C=C(C)COP([O])(=O)O + O=[P](O)O | 517.5
O-P: C=C(C)COP(=O)(O)O[P](=O)O + hydroxyl radical ([OH]) | 532.6
C-H: [CH]=C(C)COP(=O)(O)OP(=O)(O)O + hydrogen atom ([H]) | 471.6
C-H: [CH2]C(=C)COP(=O)(O)OP(=O)(O)O + hydrogen atom ([H]) | 375.6
C-H: C=C(C)[CH]OP(=O)(O)OP(=O)(O)O + hydrogen atom ([H]) | 365.3
O-H: C=C(C)COP([O])(=O)OP(=O)(O)O + hydrogen atom ([H]) | 504.9
O-H: C=C(C)COP(=O)(O)OP([O])(=O)O + hydrogen atom ([H]) | 488.0